Bond strengths (computed, gas phase, 298.15 K, some bonds left out, from a machine-learned potential, ±0.6 kcal/mol):

**C=CC(CC)SC=CBr**

bond: radicals formed; bond dissociation enthalpy (kcal/mol)
C-C: [CH]=C + CC[CH]SC=CBr; 95.4
C-C: C=C[CH]SC=CBr + [CH2]C; 73.7
C-C: [CH2]C(C=C)SC=CBr + [CH3]; 90.1
C-S: C=C[CH]CC + [S]C=CBr; 54.2
C-S: C=CC([S])CC + [CH]=CBr; 86.8
C-Br: [CH]=CSC(C=C)CC + [Br]; 81.1
C-H: [CH]=CC(CC)SC=CBr + [H]; 111.6
C-H: C=[C]C(CC)SC=CBr + [H]; 109.6
C-H: C=C[C](CC)SC=CBr + [H]; 83.9
C-H: C=CC([CH]C)SC=CBr + [H]; 98.5
C-H: [CH2]CC(C=C)SC=CBr + [H]; 101.6
C-H: C=CC(CC)S[C]=CBr + [H]; 105.0
C-H: C=CC(CC)SC=[C]Br + [H]; 109.1

**CC(=O)c1cccc(Cc2ccccc2)c1**

C-C: [CH3] + O=[C]c1cccc(Cc2ccccc2)c1; 85.1
C-C: C[C]=O + [c]1cccc(Cc2ccccc2)c1; 98.1
C-C: CC(=O)c1c[c]ccc1 + [CH2]c1ccccc1; 91.1
C-C: [CH2]c1cccc(C(C)=O)c1 + [c]1ccccc1; 91.0
C-H: [CH2]C(=O)c1cccc(Cc2ccccc2)c1 + [H]; 96.6
C-H: CC(=O)c1[c]ccc(Cc2ccccc2)c1 + [H]; 112.2
C-H: CC(=O)c1c[c]cc(Cc2ccccc2)c1 + [H]; 112.6
C-H: CC(=O)c1cc[c]c(Cc2ccccc2)c1 + [H]; 112.7
C-H: CC(=O)c1cccc([CH]c2ccccc2)c1 + [H]; 83.3
C-H: CC(=O)c1cccc(Cc2[c]cccc2)c1 + [H]; 112.7
C-H: CC(=O)c1cccc(Cc2c[c]ccc2)c1 + [H]; 112.6
C-H: CC(=O)c1cccc(Cc2cc[c]cc2)c1 + [H]; 113.0
C-H: CC(=O)c1[c]c(Cc2ccccc2)ccc1 + [H]; 112.1

**CC(=O)Oc1ccccc1CO**

C-C: [CH3] + O=[C]Oc1ccccc1CO; 96.4
C-O: C[C]=O + [O]c1ccccc1CO; 75.6
C-O: CC([O])=O + OCc1[c]cccc1; 102.6
C-C: CC(=O)Oc1[c]cccc1 + [CH2]O; 103.0
C-O: [CH2]c1ccccc1OC(C)=O + [OH]; 84.0
C-H: [CH2]C(=O)Oc1ccccc1CO + [H]; 101.2
C-H: CC(=O)Oc1[c]cccc1CO + [H]; 114.6
C-H: CC(=O)Oc1c[c]ccc1CO + [H]; 113.2
C-H: CC(=O)Oc1cc[c]cc1CO + [H]; 113.3
C-H: CC(=O)Oc1ccc[c]c1CO + [H]; 113.3
C-H: CC(=O)Oc1ccccc1[CH]O + [H]; 86.1
O-H: CC(=O)Oc1ccccc1C[O] + [H]; 106.8

**CCc1c[nH]cc1Oc1cc(C=NO)ccc1[N+](=O)[O-]**

C-C: [CH3] + [CH2]c1c[nH]cc1Oc1cc(C=NO)ccc1[N+](=O)[O-]; 79.3
C-C: [CH2]C + O=[N+]([O-])c1ccc(C=NO)cc1Oc1[c]c[nH]c1; 111.8
C-O: CCc1[c]c[nH]c1 + [O]c1cc(C=NO)ccc1[N+](=O)[O-]; 88.3
C-O: CCc1c[nH]cc1[O] + O=[N+]([O-])c1[c]cc(C=NO)cc1; 72.4
C-C: CCc1c[nH]cc1Oc1c[c]ccc1[N+](=O)[O-] + [CH]=NO; 112.1
N-O: CCc1c[nH]cc1Oc1cc(C=[N])ccc1[N+](=O)[O-] + [OH]; 63.4
C-H: [CH2]Cc1c[nH]cc1Oc1cc(C=NO)ccc1[N+](=O)[O-] + [H]; 101.9
C-H: C[CH]c1c[nH]cc1Oc1cc(C=NO)ccc1[N+](=O)[O-] + [H]; 89.4
C-H: CCc1[c][nH]cc1Oc1cc(C=NO)ccc1[N+](=O)[O-] + [H]; 119.7
N-H: CCC1=C[N]C=C1Oc1cc(C=NO)ccc1[N+](=O)[O-] + [H]; 93.5
C-H: CCc1c[nH][c]c1Oc1cc(C=NO)ccc1[N+](=O)[O-] + [H]; 121.2
C-H: CCc1c[nH]cc1Oc1[c]c(C=NO)ccc1[N+](=O)[O-] + [H]; 114.5
O-H: CCc1c[nH]cc1Oc1cc(C=N[O])ccc1[N+](=O)[O-] + [H]; 83.0
C-H: CCc1c[nH]cc1Oc1cc(C=NO)[c]cc1[N+](=O)[O-] + [H]; 114.7
C-H: CCc1c[nH]cc1Oc1cc(C=NO)c[c]c1[N+](=O)[O-] + [H]; 115.3

**Cc1nc(NC(=O)N(OC=NO)c2nnnn2C(=O)P(C)C)co1**

C-C: [CH3] + CP(C)C(=O)n1nnnc1N(OC=NO)C(=O)Nc1co[c]n1; 114.8
C-N: Cc1n[c]co1 + CP(C)C(=O)n1nnnc1N(OC=NO)C([NH])=O; 119.8
C-N: Cc1nc([NH])co1 + CP(C)C(=O)n1nnnc1N([C]=O)OC=NO; 85.6
C-N: Cc1nc(N[C]=O)co1 + CP(C)C(=O)n1nnnc1[N]OC=NO; 73.4
N-O: Cc1nc(NC(=O)[N]c2nnnn2C(=O)P(C)C)co1 + [O]C=NO; 16.1
C-O: Cc1nc(NC(=O)N([O])c2nnnn2C(=O)P(C)C)co1 + [CH]=NO; 66.7
N-O: Cc1nc(NC(=O)N(OC=[N])c2nnnn2C(=O)P(C)C)co1 + [OH]; 65.1
C-N: Cc1nc(NC(=O)[N]OC=NO)co1 + CP(C)C(=O)n1[c]nnn1; 94.4
C-N: Cc1nc(NC(=O)N(OC=NO)C2=NN=N[N]2)co1 + CP(C)[C]=O; 76.1
C-P: Cc1nc(NC(=O)N(OC=NO)c2nnnn2[C]=O)co1 + C[P]C; 74.3
C-P: C[P]C(=O)n1nnnc1N(OC=NO)C(=O)Nc1coc(C)n1 + [CH3]; 75.3
C-H: [CH2]c1nc(NC(=O)N(OC=NO)c2nnnn2C(=O)P(C)C)co1 + [H]; 91.0
N-H: Cc1nc([N]C(=O)N(OC=NO)c2nnnn2C(=O)P(C)C)co1 + [H]; 95.7
C-H: Cc1nc(NC(=O)N(O[C]=NO)c2nnnn2C(=O)P(C)C)co1 + [H]; 111.1
O-H: Cc1nc(NC(=O)N(OC=N[O])c2nnnn2C(=O)P(C)C)co1 + [H]; 88.2
C-H: [CH2]P(C)C(=O)n1nnnc1N(OC=NO)C(=O)Nc1coc(C)n1 + [H]; 100.2
C-H: Cc1nc(NC(=O)N(OC=NO)c2nnnn2C(=O)P(C)C)[c]o1 + [H]; 123.7

**C=CC1CCCC(O)O1**

C-C: [CH]=C + OC1CCC[CH]O1; 98.7
C-O: C=CC1CCC[CH]O1 + [OH]; 99.8
C-H: [CH]=CC1CCCC(O)O1 + [H]; 111.7
C-H: C=[C]C1CCCC(O)O1 + [H]; 109.5
C-H: C=C[C]1CCCC(O)O1 + [H]; 82.3
C-H: C=CC1[CH]CCC(O)O1 + [H]; 100.8
C-H: C=CC1C[CH]CC(O)O1 + [H]; 99.8
C-H: C=CC1CC[CH]C(O)O1 + [H]; 101.2
C-H: C=CC1CCC[C](O)O1 + [H]; 94.4
O-H: C=CC1CCCC([O])O1 + [H]; 106.1